Computed bond dissociation enthalpies (isolated molecules, 298.15 K, from a machine-learned potential, ±2 kJ/mol)

**N#Cc1ccc(COC(=S)CC(F)F)cc1**

bond,radicals formed,bond dissociation enthalpy (kJ/mol)
C-C,[C]#N + FC(F)CC(=S)OCc1cc[c]cc1,559.4
C-F,N#Cc1ccc(COC(=S)C[CH]F)cc1 + [F],504.4
C-H,N#Cc1[c]cc(COC(=S)CC(F)F)cc1 + [H],479.7
C-H,N#Cc1c[c]c(COC(=S)CC(F)F)cc1 + [H],477.5
C-H,N#Cc1ccc(COC(=S)C[C](F)F)cc1 + [H],428.6
C-C,N#Cc1cc[c]cc1 + [CH2]OC(=S)CC(F)F,428.0
C-O,N#Cc1ccc(C[O])cc1 + FC(F)C[C]=S,398.8
C-H,N#Cc1ccc(COC(=S)[CH]C(F)F)cc1 + [H],386.8
C-C,N#Cc1ccc(CO[C]=S)cc1 + [CH2]C(F)F,379.9
C-H,N#Cc1ccc([CH]OC(=S)CC(F)F)cc1 + [H],360.6
C-C,[CH2]C(=S)OCc1ccc(C#N)cc1 + F[CH]F,350.0
C-O,[CH2]c1ccc(C#N)cc1 + [O]C(=S)CC(F)F,216.5

**C#Cc1ncccc1-c1ccccc1**

bond,radicals formed,bond dissociation enthalpy (kJ/mol)
C-H,[C]#Cc1ncccc1-c1ccccc1 + [H],552.6
C-C,[C]#C + [c]1ncccc1-c1ccccc1,549.4
C-C,C#Cc1[c]cccn1 + [c]1ccccc1,493.7
C-H,C#Cc1nc[c]cc1-c1ccccc1 + [H],474.4
C-H,C#Cc1ncccc1-c1cc[c]cc1 + [H],472.5
C-H,C#Cc1ncccc1-c1[c]cccc1 + [H],472.3
C-H,C#Cc1ncccc1-c1c[c]ccc1 + [H],471.7
C-H,C#Cc1ncc[c]c1-c1ccccc1 + [H],471.1
C-H,C#Cc1n[c]ccc1-c1ccccc1 + [H],449.5

**O=P(O)(O)Oc1ncccc1F**

bond,radicals formed,bond dissociation enthalpy (kJ/mol)
C-F,O=P(O)(O)Oc1[c]cccn1 + [F],521.0
O-P,O=[P](O)Oc1ncccc1F + [OH],516.2
O-H,[O]P(=O)(O)Oc1ncccc1F + [H],485.7
C-H,O=P(O)(O)Oc1ncc[c]c1F + [H],483.9
C-H,O=P(O)(O)Oc1nc[c]cc1F + [H],482.6
C-H,O=P(O)(O)Oc1n[c]ccc1F + [H],464.1
C-O,[O]P(=O)(O)O + Fc1[c]nccc1,447.6
O-P,O=[P](O)O + [O]c1ncccc1F,407.4

**NC(=S)CCl**

bond,radicals formed,bond dissociation enthalpy (kJ/mol)
C-N,[NH2] + S=[C]CCl,425.2
N-H,[NH]C(=S)CCl + [H],409.9
C-H,NC(=S)[CH]Cl + [H],363.3
C-C,N[C]=S + [CH2]Cl,348.9
C-Cl,[CH2]C(N)=S + [Cl],312.5